Calculated conformers (isolated molecules, atoms numbered as in the SMILES, hydrogens last, from a machine-learned potential, ±0.1 kcal/mol):

O=C(O)[C@@H](NC1CCC1)c1ccncc1:

{"conformer": "1", "shape": "O1-C2-O3-H16 -176°; O1-C2-C4-N5 160°; C2-C4-N5-C6 -86°; C4-N5-C6-C7 -67°; C2-C4-C10-C11 -59°; hydrogen bond O3-H···N5 1.92 Å", "delta_e_kcal_per_mol": 0.00}
{"conformer": "2", "shape": "O1-C2-O3-H16 -1°; O1-C2-C4-N5 -32°; C2-C4-N5-C6 173°; C4-N5-C6-C7 172°; C2-C4-C10-C11 -62°", "delta_e_kcal_per_mol": 0.50}
{"conformer": "3", "shape": "O1-C2-O3-H16 -2°; O1-C2-C4-N5 -36°; C2-C4-N5-C6 -69°; C4-N5-C6-C7 -179°; C2-C4-C10-C11 136°", "delta_e_kcal_per_mol": 0.74}
{"conformer": "4", "shape": "O1-C2-O3-H16 178°; O1-C2-C4-N5 -163°; C2-C4-N5-C6 -156°; C4-N5-C6-C7 69°; C2-C4-C10-C11 -45°; hydrogen bond O3-H···N5 1.91 Å", "delta_e_kcal_per_mol": 0.88}
{"conformer": "5", "shape": "O1-C2-O3-H16 -2°; O1-C2-C4-N5 -18°; C2-C4-N5-C6 -71°; C4-N5-C6-C7 -171°; C2-C4-C10-C11 -74°", "delta_e_kcal_per_mol": 1.42}

O=[N+]([O-])[C@@H]1SCC[C@@H]1CCO:

{"conformer": "1", "shape": "O1-N2-C4-S5 43°; C7-C8-C9-C10 163°; C8-C9-C10-O11 53°; C9-C10-O11-H22 52°; hydrogen bond O11-H···O3 2.11 Å", "delta_e_kcal_per_mol": 0.00}
{"conformer": "2", "shape": "O1-N2-C4-S5 51°; C7-C8-C9-C10 63°; C8-C9-C10-O11 57°; C9-C10-O11-H22 174°", "delta_e_kcal_per_mol": 1.23}
{"conformer": "3", "shape": "O1-N2-C4-S5 47°; C7-C8-C9-C10 172°; C8-C9-C10-O11 -177°; C9-C10-O11-H22 -73°", "delta_e_kcal_per_mol": 2.00}
{"conformer": "4", "shape": "O1-N2-C4-S5 48°; C7-C8-C9-C10 80°; C8-C9-C10-O11 -63°; C9-C10-O11-H22 -173°", "delta_e_kcal_per_mol": 2.23}
{"conformer": "5", "shape": "O1-N2-C4-S5 49°; C7-C8-C9-C10 70°; C8-C9-C10-O11 -67°; C9-C10-O11-H22 -68°", "delta_e_kcal_per_mol": 2.31}

O=[N+]([O-])[C@@H]1SCC[C@H]1CCO:

{"conformer": "1", "shape": "O1-N2-C4-S5 101°; C7-C8-C9-C10 -175°; C8-C9-C10-O11 -70°; C9-C10-O11-H22 167°", "delta_e_kcal_per_mol": 0.00}
{"conformer": "2", "shape": "O1-N2-C4-S5 95°; C7-C8-C9-C10 -174°; C8-C9-C10-O11 62°; C9-C10-O11-H22 -81°; hydrogen bond O11-H···O1 2.14 Å", "delta_e_kcal_per_mol": 0.00}
{"conformer": "3", "shape": "O1-N2-C4-S5 52°; C7-C8-C9-C10 -63°; C8-C9-C10-O11 -56°; C9-C10-O11-H22 -177°", "delta_e_kcal_per_mol": 0.99}
{"conformer": "4", "shape": "O1-N2-C4-S5 41°; C7-C8-C9-C10 -66°; C8-C9-C10-O11 -55°; C9-C10-O11-H22 -70°", "delta_e_kcal_per_mol": 1.32}
{"conformer": "5", "shape": "O1-N2-C4-S5 40°; C7-C8-C9-C10 -59°; C8-C9-C10-O11 80°; C9-C10-O11-H22 174°", "delta_e_kcal_per_mol": 1.33}

CC(=O)OCN(C=O)CN:

{"conformer": "1", "shape": "C1-C2-O4-C5 175°; C2-O4-C5-N6 -82°; O4-C5-N6-C7 101°; C5-N6-C7-O8 -171°; C5-N6-C9-N10 94°", "delta_e_kcal_per_mol": 0.00}
{"conformer": "2", "shape": "C1-C2-O4-C5 178°; C2-O4-C5-N6 178°; O4-C5-N6-C7 -95°; C5-N6-C7-O8 170°; C5-N6-C9-N10 -95°", "delta_e_kcal_per_mol": 0.93}
{"conformer": "3", "shape": "C1-C2-O4-C5 179°; C2-O4-C5-N6 -177°; O4-C5-N6-C7 -97°; C5-N6-C7-O8 175°; C5-N6-C9-N10 117°", "delta_e_kcal_per_mol": 1.68}
{"conformer": "4", "shape": "C1-C2-O4-C5 179°; C2-O4-C5-N6 180°; O4-C5-N6-C7 -106°; C5-N6-C7-O8 -176°; C5-N6-C9-N10 73°", "delta_e_kcal_per_mol": 2.39}

CO[C@@H]1CNCN(C(C)=O)[C@H]1[C@H](C)CCBr:

{"conformer": "1", "shape": "C1-O2-C3-C4 -172°; C6-N7-C8-C9 9°; N7-C11-C12-C13 -47°; C11-C12-C14-C15 -180°; C12-C14-C15-Br16 61°", "delta_e_kcal_per_mol": 0.00}
{"conformer": "2", "shape": "C1-O2-C3-C4 -155°; C6-N7-C8-C9 -174°; N7-C11-C12-C13 -59°; C11-C12-C14-C15 54°; C12-C14-C15-Br16 178°", "delta_e_kcal_per_mol": 2.47}
{"conformer": "3", "shape": "C1-O2-C3-C4 -75°; C6-N7-C8-C9 -173°; N7-C11-C12-C13 -55°; C11-C12-C14-C15 -104°; C12-C14-C15-Br16 177°", "delta_e_kcal_per_mol": 3.15}
{"conformer": "4", "shape": "C1-O2-C3-C4 -154°; C6-N7-C8-C9 -173°; N7-C11-C12-C13 -54°; C11-C12-C14-C15 -105°; C12-C14-C15-Br16 178°", "delta_e_kcal_per_mol": 3.32}
{"conformer": "5", "shape": "C1-O2-C3-C4 -81°; C6-N7-C8-C9 -3°; N7-C11-C12-C13 -161°; C11-C12-C14-C15 -169°; C12-C14-C15-Br16 177°", "delta_e_kcal_per_mol": 4.91}

ONc1ccccc1Br:

{"conformer": "1", "shape": "H10-O1-N2-C3 123°; O1-N2-C3-C4 -26°", "delta_e_kcal_per_mol": 0.00}
{"conformer": "2", "shape": "H10-O1-N2-C3 110°; O1-N2-C3-C4 114°", "delta_e_kcal_per_mol": 2.46}
{"conformer": "3", "shape": "H10-O1-N2-C3 57°; O1-N2-C3-C4 27°", "delta_e_kcal_per_mol": 2.46}